## Tautomers (computed, isolated molecules, 298.15 K, from a machine-learned potential, ±0.02 eV)

tautomer A	tautomer B	ΔH (A to B) (eV)	ΔG (A to B) (eV)	B at equilibrium (%)
COC1CCC(=O)O1	COC1CC=C(O)O1	1.086	1.069	<1
CS(=O)(=O)C1CC(C#N)C(=O)O1	CS(=O)(=O)C1CC(C#N)=C(O)O1	0.708	0.698	<1